Proton affinities, computed (gas phase, 298.15 K, ±2 kJ/mol):

O=Cc1cnc(S)cn1:

ion formed,atom,proton affinity (kJ/mol)
O=Cc1cnc(S)c[nH+]1,N,869.3
O=Cc1c[nH+]c(S)cn1,N,854.1
[OH+]=Cc1cnc(S)cn1,O,836.8
O=Cc1cnc([SH2+])cn1,S,730.3

CC(C)C(=C=O)Cc1ccc(F)cc1:

ion formed,atom,proton affinity (kJ/mol)
CC(C)C(=C=[OH+])Cc1ccc(F)cc1,O,735.9

CC#Cc1ccc(C(=O)OC)cc1:

ion formed,atom,proton affinity (kJ/mol)
CC#Cc1ccc(C(=[OH+])OC)cc1,O,858.5

CN(C)C(=O)CCCO:

ion formed,atom,proton affinity (kJ/mol)
CN(C)C(=[OH+])CCCO,O,961.7

COCNC(=O)OCNC(C)=O:

ion formed,atom,proton affinity (kJ/mol)
COCNC(=[OH+])OCNC(C)=O,O,921.0
COCNC(=O)OCNC(C)=[OH+],O,916.5
C[OH+]CNC(=O)OCNC(C)=O,O,884.5